# Bonds broken and formed (calculated, gas phase, 298.15 K, bond dissociation enthalpies in kcal/mol, ±0.6 kcal/mol)

CS(=O)(=O)c1ccnc(C#N)n1 + Cl (hydrogen chloride) -> N#Cc1nccc(S(=O)(=O)CCl)n1 + [H][H] (hydrogen)
Broken: C-H in CS(=O)(=O)c1ccnc(C#N)n1 105.0, Cl-H in Cl (hydrogen chloride) 103.0
Formed: C-Cl in N#Cc1nccc(S(=O)(=O)CCl)n1 82.2, H-H in [H][H] (hydrogen) 104.1
ΔH = 208.0 - 186.3 = 21.7 kcal/mol

CS(=O)(=O)c1nccc(C2CC2)n1 + O (water) -> CS(=O)(=O)O + c1cc(C2CC2)ncn1
Broken: S-C in CS(=O)(=O)c1nccc(C2CC2)n1 74.6, O-H in O (water) 118.6
Formed: S-O in CS(=O)(=O)O 90.4, C-H in c1cc(C2CC2)ncn1 108.3
ΔH = 193.2 - 198.7 = -5.5 kcal/mol